**Binding of pairs of molecules, calculated (isolated molecules, best geometry found, against the relaxed molecules far apart, from a machine-learned potential, ±0.4 kJ/mol)**

pair	energy gained on contact (kJ/mol)	closest contact
Cc1ccon1 with benzene, c1ccccc1	20	H···C 3.03 Å
phenol, Oc1ccccc1 with nitromethane, C[N+](=O)[O-]	31	H···O 1.99 Å

23
Cc1ccon1 and c1ccccc1, energy gained on contact 20 kJ/mol
C -2.006 0.559 0.076
C -1.366 0.261 1.385
C -1.207 -1.001 2.029
C -0.529 -0.700 3.157
O -0.282 0.616 3.224
N -0.824 1.223 2.088
H -1.434 0.100 -0.732
H -2.031 1.634 -0.084
H -3.021 0.169 0.045
H -1.545 -1.965 1.694
H -0.165 -1.287 3.982
C 1.351 -1.192 -0.764
C 0.978 -1.150 -2.104
C 0.831 0.075 -2.747
C 1.058 1.258 -2.049
C 1.428 1.215 -0.709
C 1.576 -0.010 -0.067
H 1.463 -2.144 -0.263
H 0.804 -2.069 -2.648
H 0.542 0.108 -3.788
H 0.941 2.210 -2.547
H 1.588 2.132 -0.158
H 1.850 -0.040 0.979

20
Oc1ccccc1 and C[N+](=O)[O-], energy gained on contact 31 kJ/mol
O -1.057 -0.776 1.442
C -0.469 0.373 1.011
C 0.896 0.456 0.742
C 1.435 1.656 0.288
C 0.628 2.773 0.110
C -0.733 2.681 0.391
C -1.285 1.488 0.837
H -0.425 -1.502 1.363
H 1.528 -0.408 0.899
H 2.495 1.714 0.083
H 1.052 3.702 -0.238
H -1.370 3.544 0.262
H -2.340 1.403 1.055
C -0.542 -2.103 -1.458
N 0.556 -2.890 -0.842
O 1.295 -3.516 -1.574
O 0.664 -2.843 0.382
H -1.435 -2.258 -0.864
H -0.650 -2.436 -2.481
H -0.245 -1.059 -1.406